Isomers (computed, isolated molecules, 298.15 K, ±0.3 kcal/mol):

**C10H16O4**

| isomer | relative enthalpy (kcal/mol) |
| --- | --- |
| COC(=O)[C@H]1CCC[C@H](C(=O)OC)C1 | 0.1 |
| COC(=O)[C@H]1CCC[C@@H](C(=O)OC)C1 | 0.0 |

**C9H15NO4**

| isomer | relative enthalpy (kcal/mol) |
| --- | --- |
| O=C(O)[C@H]1COCC[C@@H]2COCN[C@@H]21 | 4.8 |
| O=C(O)[C@H]1COCC[C@H]2COCN[C@H]21 | 2.8 |
| O=C(O)[C@H]1COCC[C@@H]2COCN[C@H]21 | 2.7 |
| O=C(O)[C@H]1COCC[C@H]2COCN[C@@H]21 | 0.0 |

**C5H6N2O**

| isomer | relative enthalpy (kcal/mol) |
| --- | --- |
| C#C/C=N\CC(N)=O | 52.1 |
| C#CCC(=N)C(N)=O | 42.0 |
| N#CC/C=N/CC=O | 40.5 |
| C/N=C(\C#N)CC=O | 40.0 |
| CC(=O)C/N=C\C#N | 37.4 |
| c1nc2c([nH]1)OCC2 | 36.2 |
| COc1ncccn1 | 18.2 |
| OCc1ncccn1 | 16.8 |
| Cc1nc(C=O)c[nH]1 | 10.2 |
| Nc1ccc(O)nc1 | 5.3 |
| NC(=O)n1cccc1 | 1.4 |
| Nc1cc[nH]c(=O)c1 | 0.0 |

**C15H22N2O2**

| isomer | relative enthalpy (kcal/mol) |
| --- | --- |
| CC(=O)[C@H](c1ccccc1)[C@H](C[C@H]1CCCO1)NN | 2.1 |
| CC(=O)[C@H](c1ccccc1)[C@H](C[C@@H]1CCCO1)NN | 1.1 |
| CC(=O)[C@H](c1ccccc1)[C@@H](C[C@H]1CCCO1)NN | 0.8 |
| CC(=O)[C@H](c1ccccc1)[C@@H](C[C@@H]1CCCO1)NN | 0.0 |